Acidities, computed (gas phase, 298.15 K, ±0.4 kcal/mol):

**CS(=O)(=O)c1ccc(S)nn1**

ion formed	atom	deprotonation enthalpy (kcal/mol)
CS(=O)(=O)c1ccc([S-])nn1	S	321.6
[CH2-]S(=O)(=O)c1ccc(S)nn1	C	357.3

**CCOCS**

ion formed	atom	deprotonation enthalpy (kcal/mol)
CCOC[S-]	S	350.4

**Cn1cnc(S)n1**

ion formed	atom	deprotonation enthalpy (kcal/mol)
Cn1cnc([S-])n1	S	343.6